Bonds broken and formed, calculated (isolated molecules, 298.15 K, bond dissociation enthalpies in kcal/mol, from a machine-learned potential, ±0.6 kcal/mol)

Cc1cc(CO)nc(-c2ccccc2)n1 + ClCl -> Cc1cc(C(O)Cl)nc(-c2ccccc2)n1 + Cl: ΔH -32.7 kcal/mol
  broken: C-H in Cc1cc(CO)nc(-c2ccccc2)n1 79.5, Cl-Cl in ClCl 57.8
  formed: C-Cl in Cc1cc(C(O)Cl)nc(-c2ccccc2)n1 67.0, H-Cl in Cl 103.0